**Computed bond lengths and angles (isolated molecules, atoms numbered as in the SMILES, hydrogens last)**

**O=C(N[C@@H]1CO[C@H]2SCN[C@H]12)c1cnn[nH]1**

bond	length (Å)
O1=C2	1.224
C2-N3	1.348
N3-C4	1.446
C4-C5	1.560
C5-O6	1.451
O6-C7	1.393
C7-S8	1.804
S8-C9	1.843
C9-N10	1.487
N10-C11	1.453
C2-C12	1.475
C12:C13	1.376
C13:N14	1.358
N14:N15	1.308
N15:N16	1.331
C11-C4	1.524
N16:C12	1.348
C11-C7	1.510

angle	value (degrees)
O1-C2-N3	123.3
O1-C2-C12	120.6
N3-C2-C12	116.2
C2-N3-C4	120.6
N3-C4-C5	113.2
N3-C4-C11	108.8
C5-C4-C11	100.2
C4-C5-O6	107.8
C5-O6-C7	103.2
O6-C7-S8	121.9
O6-C7-C11	103.6
S8-C7-C11	102.5
C7-S8-C9	83.2
S8-C9-N10	109.9

**NCc1ncc(CSc2cccnc2)c(C[N+](=O)[O-])c1[N+](=O)[O-]**

bond	length (Å)
N1-C2	1.457
C2-C3	1.510
C3:N4	1.337
N4:C5	1.327
C5:C6	1.396
C6-C7	1.497
C7-S8	1.829
S8-C9	1.770
C9:C10	1.392
C10:C11	1.388
C11:C12	1.390
C12:N13	1.337
N13:C14	1.332
C6:C15	1.397
C15-C16	1.499
C16-N17	1.507
N17=O18	1.221
N17-O19	1.214
C15:C20	1.395
C20-N21	1.466
N21=O22	1.219
N21-O23	1.225
C20:C3	1.395
C14:C9	1.396

angle	value (degrees)
N1-C2-C3	113.4
C2-C3-N4	115.3
C2-C3-C20	124.7
N4-C3-C20	119.9
C3-N4-C5	118.6
N4-C5-C6	124.8
C5-C6-C7	118.5
C5-C6-C15	117.8
C7-C6-C15	123.5
C6-C7-S8	111.8
C7-S8-C9	98.6
S8-C9-C10	121.3
S8-C9-C14	120.2
C10-C9-C14	118.6

**CO/C(Cc1ccco1)=N/C[S@@](C)=O**

bond	length (Å)
C1-O2	1.426
O2-C3	1.340
C3-C4	1.512
C4-C5	1.487
C5:C6	1.357
C6:C7	1.434
C7:C8	1.354
C8:O9	1.361
C3=N10	1.274
N10-C11	1.431
C11-S12	1.827
S12-C13	1.793
S12=O14	1.487
O9:C5	1.363

angle	value (degrees)
C1-O2-C3	115.9
O2-C3-C4	110.6
O2-C3-N10	120.1
C4-C3-N10	129.2
C3-C4-C5	112.1
C4-C5-C6	133.1
C4-C5-O9	116.8
C6-C5-O9	110.1
C5-C6-C7	106.4
C6-C7-C8	105.9
C7-C8-O9	110.6
C8-O9-C5	106.9
C3-N10-C11	118.6
N10-C11-S12	112.2

**Clc1ccc(C2=C[C@@H](c3ccncc3)C2)cc1**

bond	length (Å)
Cl1-C2	1.730
C2:C3	1.387
C3:C4	1.390
C4:C5	1.396
C5-C6	1.455
C6=C7	1.347
C7-C8	1.515
C8-C9	1.499
C9:C10	1.391
C10:C11	1.391
C11:N12	1.334
N12:C13	1.337
C13:C14	1.388
C8-C15	1.573
C5:C16	1.399
C16:C17	1.385
C17:C2	1.392
C15-C6	1.515
C14:C9	1.394

angle	value (degrees)
Cl1-C2-C3	119.5
Cl1-C2-C17	119.3
C3-C2-C17	121.1
C2-C3-C4	119.0
C3-C4-C5	121.0
C4-C5-C6	119.9
C4-C5-C16	118.7
C6-C5-C16	121.4
C5-C6-C7	135.4
C5-C6-C15	130.6
C7-C6-C15	94.0
C6-C7-C8	94.6
C7-C8-C9	117.7
C7-C8-C15	85.4

**CCO[C@@]1([P@@](C)CCN[C@]2(C(F)(F)F)CCCOC2)CCSC1**

bond	length (Å)
C1-C2	1.510
C2-O3	1.415
O3-C4	1.426
C4-P5	1.881
P5-C6	1.838
P5-C7	1.861
C7-C8	1.525
C8-N9	1.460
N9-C10	1.456
C10-C11	1.534
C11-F12	1.333
C11-F13	1.343
C11-F14	1.345
C10-C15	1.533
C15-C16	1.528
C16-C17	1.516
C17-O18	1.418
O18-C19	1.403
C4-C20	1.529
C20-C21	1.521
C21-S22	1.817
S22-C23	1.827
C23-C4	1.532
C19-C10	1.539

angle	value (degrees)
C1-C2-O3	107.1
C2-O3-C4	118.3
O3-C4-P5	116.4
O3-C4-C20	111.9
O3-C4-C23	103.5
P5-C4-C20	111.9
P5-C4-C23	107.3
C20-C4-C23	104.7
C4-P5-C6	99.1
C4-P5-C7	105.5
C6-P5-C7	101.2
P5-C7-C8	110.3
C7-C8-N9	108.4
C8-N9-C10	119.9

**CCO[C@@]1([P@](C)CCN[C@@]2(C(F)(F)F)CCCOC2)CCSC1**

bond	length (Å)
C1-C2	1.510
C2-O3	1.416
O3-C4	1.426
C4-P5	1.892
P5-C6	1.847
P5-C7	1.851
C7-C8	1.522
C8-N9	1.460
N9-C10	1.457
C10-C11	1.535
C11-F12	1.343
C11-F13	1.344
C11-F14	1.333
C10-C15	1.533
C15-C16	1.527
C16-C17	1.516
C17-O18	1.418
O18-C19	1.404
C4-C20	1.531
C20-C21	1.521
C21-S22	1.817
S22-C23	1.827
C23-C4	1.530
C19-C10	1.540

angle	value (degrees)
C1-C2-O3	106.9
C2-O3-C4	118.3
O3-C4-P5	116.5
O3-C4-C20	111.9
O3-C4-C23	103.6
P5-C4-C20	110.4
P5-C4-C23	108.9
C20-C4-C23	104.6
C4-P5-C6	102.8
C4-P5-C7	102.9
C6-P5-C7	100.3
P5-C7-C8	111.5
C7-C8-N9	108.6
C8-N9-C10	119.5